Conformers, computed (isolated molecules, atoms numbered as in the SMILES, hydrogens last, ±0.4 kJ/mol):

**CCO[C@@H]1C[C@@H](C#N)[C@H](O[C@H](N)c2nc(O)nc(NC)n2)C1**

| conformer | shape | energy above the lowest (kJ/mol) |
| --- | --- | --- |
| 1 | C1-C2-O3-C4 -179°; C2-O3-C4-C5 -169°; C6-C9-O10-C11 152°; C9-O10-C11-N12 -169°; O10-C11-N12-H34 -66° | 0.0 |
| 2 | C1-C2-O3-C4 -174°; C2-O3-C4-C5 -73°; C6-C9-O10-C11 65°; C9-O10-C11-N12 174°; O10-C11-N12-H34 50°; hydrogen bond O16-H···N8 2.16 Å | 2.7 |
| 3 | C1-C2-O3-C4 178°; C2-O3-C4-C5 -169°; C6-C9-O10-C11 151°; C9-O10-C11-N12 -169°; O10-C11-N12-H34 -67° | 2.8 |
| 4 | C1-C2-O3-C4 -71°; C2-O3-C4-C5 -152°; C6-C9-O10-C11 156°; C9-O10-C11-N12 -170°; O10-C11-N12-H34 55° | 8.0 |
| 5 | C1-C2-O3-C4 -84°; C2-O3-C4-C5 -83°; C6-C9-O10-C11 149°; C9-O10-C11-N12 -171°; O10-C11-N12-H34 55° | 8.2 |

**CC(=O)NCC(O)(O)[S@@](C)=O**

| conformer | shape | energy above the lowest (kJ/mol) |
| --- | --- | --- |
| 1 | C1-C2-N4-C5 -175°; C2-N4-C5-C6 -78°; N4-C5-C6-O7 -177°; C5-C6-O7-H18 84°; C5-C6-O8-H19 4°; hydrogen bond O7-H···O11 1.98 Å; hydrogen bond O8-H···O3 1.78 Å | 0.0 |
| 2 | C1-C2-N4-C5 180°; C2-N4-C5-C6 74°; N4-C5-C6-O7 53°; C5-C6-O7-H18 87°; C5-C6-O8-H19 20°; hydrogen bond O7-H···O11 1.93 Å; hydrogen bond O8-H···O3 1.76 Å | 0.4 |
| 3 | C1-C2-N4-C5 177°; C2-N4-C5-C6 -98°; N4-C5-C6-O7 -54°; C5-C6-O7-H18 175°; C5-C6-O8-H19 -166°; hydrogen bond O8-H···O11 2.08 Å | 1.7 |
| 4 | C1-C2-N4-C5 -176°; C2-N4-C5-C6 76°; N4-C5-C6-O7 179°; C5-C6-O7-H18 115°; C5-C6-O8-H19 -5°; hydrogen bond N4-H···O11 2.24 Å; hydrogen bond O8-H···O3 1.77 Å | 7.7 |
| 5 | C1-C2-N4-C5 178°; C2-N4-C5-C6 -79°; N4-C5-C6-O7 175°; C5-C6-O7-H18 -137°; C5-C6-O8-H19 16°; hydrogen bond N4-H···O11 2.15 Å; hydrogen bond O8-H···O3 1.82 Å | 8.9 |

**NC(=O)C[C@@H](O)CC(=O)O**

| conformer | shape | energy above the lowest (kJ/mol) |
| --- | --- | --- |
| 1 | H11-N1-C2-O3 7°; N1-C2-C4-C5 59°; C2-C4-C5-O6 -69°; C4-C5-O6-H16 -179°; C4-C5-C7-C8 179°; hydrogen bond N1-H···O6 2.09 Å; hydrogen bond O6-H···O9 2.02 Å | 0.0 |
| 2 | H11-N1-C2-O3 -177°; N1-C2-C4-C5 154°; C2-C4-C5-O6 60°; C4-C5-O6-H16 -50°; C4-C5-C7-C8 -57°; hydrogen bond O6-H···O3 1.86 Å; hydrogen bond O10-H···O6 1.79 Å | 0.8 |
| 3 | H11-N1-C2-O3 2°; N1-C2-C4-C5 150°; C2-C4-C5-O6 64°; C4-C5-O6-H16 -53°; C4-C5-C7-C8 68°; hydrogen bond O6-H···O3 1.94 Å | 2.2 |
| 4 | H11-N1-C2-O3 0°; N1-C2-C4-C5 -37°; C2-C4-C5-O6 67°; C4-C5-O6-H16 72°; C4-C5-C7-C8 -65°; hydrogen bond N1-H···O6 2.03 Å; hydrogen bond O6-H···O9 2.00 Å | 4.6 |
| 5 | H11-N1-C2-O3 -172°; N1-C2-C4-C5 -177°; C2-C4-C5-O6 170°; C4-C5-O6-H16 -177°; C4-C5-C7-C8 -179°; hydrogen bond O6-H···O9 2.07 Å | 6.4 |

**CC(=O)C1(/C=N/C2CCCCCCC2)CCC1**

| conformer | shape | energy above the lowest (kJ/mol) |
| --- | --- | --- |
| 1 | C1-C2-C4-C5 -69°; C2-C4-C5-N6 104°; C5-N6-C7-C8 107° | 0.0 |
| 2 | C1-C2-C4-C5 -77°; C2-C4-C5-N6 110°; C5-N6-C7-C8 -121° | 0.4 |
| 3 | C1-C2-C4-C5 65°; C2-C4-C5-N6 -107°; C5-N6-C7-C8 109° | 0.4 |
| 4 | C1-C2-C4-C5 -72°; C2-C4-C5-N6 111°; C5-N6-C7-C8 -123° | 0.4 |
| 5 | C1-C2-C4-C5 69°; C2-C4-C5-N6 -106°; C5-N6-C7-C8 125° | 0.4 |

**CC(=O)Oc1cc2cccc(C(C)=O)c2[nH]1**

| conformer | shape | energy above the lowest (kJ/mol) |
| --- | --- | --- |
| 1 | C1-C2-O4-C5 -180°; C2-O4-C5-C6 -1°; C10-C11-C12-C13 0°; hydrogen bond N16-H···O14 2.14 Å | 0.0 |
| 2 | C1-C2-O4-C5 -180°; C2-O4-C5-C6 180°; C10-C11-C12-C13 0°; hydrogen bond N16-H···O3 2.10 Å; hydrogen bond N16-H···O14 2.16 Å | 2.2 |
| 3 | C1-C2-O4-C5 0°; C2-O4-C5-C6 -90°; C10-C11-C12-C13 0°; hydrogen bond N16-H···O14 2.12 Å | 16.9 |
| 4 | C1-C2-O4-C5 -1°; C2-O4-C5-C6 -91°; C10-C11-C12-C13 0°; hydrogen bond N16-H···O14 2.13 Å | 16.9 |

**N[C@@H](C(=O)NCF)c1ccccc1**

| conformer | shape | energy above the lowest (kJ/mol) |
| --- | --- | --- |
| 1 | H14-N1-C2-C3 -168°; N1-C2-C3-O4 -156°; C2-C3-N5-C6 -177°; C3-N5-C6-F7 93°; N1-C2-C8-C9 -27° | 0.0 |
| 2 | H14-N1-C2-C3 -164°; N1-C2-C3-O4 -161°; C2-C3-N5-C6 170°; C3-N5-C6-F7 -92°; N1-C2-C8-C9 148° | 1.7 |
| 3 | H14-N1-C2-C3 -84°; N1-C2-C3-O4 -7°; C2-C3-N5-C6 -174°; C3-N5-C6-F7 85°; N1-C2-C8-C9 99° | 7.7 |
| 4 | H14-N1-C2-C3 31°; N1-C2-C3-O4 -10°; C2-C3-N5-C6 169°; C3-N5-C6-F7 -92°; N1-C2-C8-C9 -75° | 9.2 |
| 5 | H14-N1-C2-C3 -36°; N1-C2-C3-O4 25°; C2-C3-N5-C6 9°; C3-N5-C6-F7 79°; N1-C2-C8-C9 -71° | 14.3 |